# Reaction enthalpies from bond strengths, computed (isolated molecules, 298.15 K, bond dissociation enthalpies in kJ/mol, from a machine-learned potential, ±2 kJ/mol)

NCCc1cccc(Br)c1 + OO -> OCc1cccc(Br)c1 + NCO
Broken: C-C in NCCc1cccc(Br)c1 298, O-O in OO 210
Formed: C-O in OCc1cccc(Br)c1 340, C-O in NCO 387
ΔH = 508 - 727 = -219 kJ/mol